## Conformers of O=C1OC[C@H]([C@@H]2CO2)[C@H]1OC(F)(F)F, calculated (isolated molecules, atoms numbered as in the SMILES, hydrogens last, from a machine-learned potential, ±0.1 kcal/mol)

| conformer | shape | ΔE (kcal/mol) |
| --- | --- | --- |
| 1 | C4-C5-C6-C7 21°; C5-C9-O10-C11 -131°; C9-O10-C11-F12 63° | 0.00 |
| 2 | C4-C5-C6-C7 148°; C5-C9-O10-C11 -125°; C9-O10-C11-F12 -180° | 0.12 |
| 3 | C4-C5-C6-C7 -90°; C5-C9-O10-C11 -122°; C9-O10-C11-F12 179° | 1.74 |
| 4 | C4-C5-C6-C7 145°; C5-C9-O10-C11 -138°; C9-O10-C11-F12 -59° | 1.95 |
| 5 | C4-C5-C6-C7 140°; C5-C9-O10-C11 48°; C9-O10-C11-F12 -81° | 2.00 |